Geometry (computed, gas phase, Å, at the energy minimum)

**CC(=O)N[C@H](CO)[C@H]1CCC[C@H]([C@H](C)CO)C1, C13H25NO3**

Rotational constants (GHz): 0.853, 0.229, 0.202

42
C13H25NO3
H -1.24 -2.71 -2.29
H 1.57 3.98 0.87
C 0.86 -0.06 0.06
H -0.27 -5.78 0.34
C 1.04 2.06 -1.94
C 1.28 1.35 0.50
O 1.15 4.87 -0.87
H 0.39 -2.64 0.57
N -0.55 -2.70 0.23
C 1.64 3.73 -0.18
H 1.26 -0.28 -0.93
H -1.12 -5.39 1.83
H 1.32 -0.77 0.76
H 2.37 1.37 0.53
C -1.22 -3.89 0.34
H -1.28 2.14 1.46
H -2.26 -0.11 1.54
H -2.22 -1.65 -0.31
O -1.50 -0.69 -2.72
H -1.07 1.48 3.07
C -1.14 -1.57 -0.47
C -0.66 -0.24 0.09
H 1.25 0.87 2.59
H -0.76 -0.78 2.17
H -1.10 0.52 -0.55
C 0.75 1.58 1.92
H 1.01 2.58 2.28
H 0.83 2.90 -2.61
H 2.07 1.74 -2.12
H 0.38 1.25 -2.25
H 2.69 3.55 -0.41
C -0.47 -4.99 1.06
C 0.85 2.46 -0.48
H 1.30 4.74 -1.81
C -0.76 1.37 2.03
H 0.46 -4.66 1.50
H -2.44 -0.86 -2.76
H -0.21 2.69 -0.33
O -2.34 -4.05 -0.11
C -1.17 -0.01 1.52
H 0.18 -1.66 -2.18
C -0.89 -1.72 -1.97

**CC(=O)N[C@H](CO)[C@H]1CCC[C@@H]([C@H](C)CO)C1, C13H25NO3**

Rotational constants (GHz): 0.649, 0.245, 0.239

42
C13H25NO3
H -1.31 -1.76 -0.31
C 0.34 -0.13 -2.62
H -1.39 -1.40 -2.81
C -1.76 -0.37 1.22
H 0.75 -1.97 -1.64
H -1.62 1.15 -1.15
H -2.85 -0.10 -1.28
H -0.33 -0.83 2.77
H 3.04 -1.33 0.51
H 4.21 0.50 -1.77
C -1.17 -0.34 -2.63
C -2.25 1.68 2.51
C 3.14 0.57 -1.54
N -1.58 1.04 1.52
C 0.40 -0.49 -0.15
O -3.02 1.10 3.27
O 2.94 1.29 -0.33
H 0.65 0.56 0.04
H 2.68 1.18 -2.32
H 0.77 -0.44 -3.58
H 3.46 0.86 0.35
C -1.77 0.07 -1.29
H 4.28 -1.77 -0.66
C 2.54 -0.84 -1.55
C -2.00 3.16 2.63
H -2.63 -0.71 3.52
H -1.61 3.36 3.63
H -1.63 0.23 -3.44
H -0.96 -2.25 1.91
C 1.01 -0.91 -1.49
H 0.85 -1.07 0.67
H -2.95 3.68 2.54
H -0.93 1.58 0.97
O -2.20 -1.55 3.32
H -1.30 3.54 1.89
H 0.55 0.94 -2.51
C -1.23 -1.28 2.34
H 2.81 -2.73 -0.53
C -1.12 -0.69 -0.14
C 3.20 -1.71 -0.49
H -2.83 -0.56 1.14
H 2.82 -1.25 -2.53

**CC(=O)N[C@H](CO)[C@@H]1CCC[C@H]([C@@H](C)CO)C1, C13H25NO3**

Rotational constants (GHz): 0.629, 0.233, 0.193

42
C13H25NO3
H -2.58 -0.59 -1.18
H 1.52 2.15 -1.58
H -1.05 2.91 1.11
O 3.22 -2.70 -1.86
H 2.67 -2.72 -2.65
H 4.43 0.23 -0.52
C -2.10 0.42 0.66
C 2.58 -1.87 -0.90
O -4.43 -1.07 1.35
C -3.32 -1.49 1.68
N -2.17 -0.88 1.33
C 0.21 0.04 -0.36
H 1.10 3.81 0.21
C 2.52 -0.41 -1.32
H -3.80 -3.52 2.08
H -0.23 0.66 1.64
C -0.63 0.85 0.64
C 1.83 1.93 -0.55
H -1.32 -1.27 1.69
H 3.17 -1.96 0.01
H 2.88 2.23 -0.47
C 1.69 0.42 -0.32
H 2.01 -0.36 -2.29
C -0.47 2.34 0.38
H 0.07 -1.02 -0.18
C -2.75 0.40 -0.72
H 1.58 -2.26 -0.69
H 3.97 1.08 -2.00
C 3.94 0.11 -1.49
H 1.37 2.58 1.44
C 0.99 2.74 0.42
H 2.08 0.21 0.69
H -0.16 0.24 -1.37
H -0.88 2.59 -0.61
H -4.52 0.15 -0.02
H -2.28 1.14 -1.36
O -4.12 0.72 -0.70
H -3.56 -2.53 3.51
H -2.16 -3.09 2.59
H -2.66 1.14 1.26
H 4.53 -0.59 -2.08
C -3.18 -2.74 2.52

**CC(=O)N[C@H](CO)[C@@H]1CCC[C@@H]([C@H](C)CO)C1, C13H25NO3**

Rotational constants (GHz): 0.697, 0.298, 0.248

42
C13H25NO3
C 0.62 0.49 2.46
H -1.67 2.19 -0.98
H -0.92 0.10 -2.80
O 1.07 0.63 -2.08
H 3.75 -2.08 2.19
C -0.20 1.73 2.15
N -1.59 0.54 -2.21
H 0.06 -0.14 3.17
C 0.35 1.66 -1.41
O 2.39 -1.65 -0.89
H -0.92 -1.41 1.16
O -3.76 1.06 -1.82
H -2.35 0.05 0.06
C -1.36 0.48 0.24
C -1.09 1.26 -1.06
H -3.83 -1.18 -3.42
H 1.55 0.77 2.96
C 1.77 -1.56 1.48
H -2.42 -0.59 -4.32
H -2.09 2.26 1.22
C 0.91 -0.32 1.20
H -0.39 2.29 3.07
C -0.41 -0.69 0.51
H 1.24 -2.19 2.21
H -3.95 0.31 -4.35
H 0.39 2.40 1.51
H 1.39 -0.04 -1.47
H 2.66 -3.22 0.43
H -0.23 -1.21 -0.43
C -1.51 1.36 1.48
C -3.28 -0.29 -3.73
C 1.95 -2.41 0.23
H 3.05 -0.71 3.03
H 1.50 0.32 0.54
C 3.14 -1.19 2.06
H 0.31 2.48 -2.12
H -2.11 0.82 2.21
H 3.67 -0.50 1.40
C -2.91 0.51 -2.51
H 1.01 -2.86 -0.08
H 3.32 -1.42 -0.77
H 0.89 2.01 -0.53

**CC(=O)N[C@H](CO)C[Si](C)(C)S[C@]1(N)C[N@]1C(F)(F)F, C10H20F3N3O2SSi**

Rotational constants (GHz): 0.360, 0.216, 0.170

40
C10H20F3N3O2SSi
H 0.52 -1.56 1.83
H 0.38 -0.63 -1.10
H 2.94 1.04 -3.07
C 1.67 1.05 -1.00
F -0.03 -2.76 -0.12
H -3.57 -0.82 2.36
H -2.74 -1.58 3.55
F -2.08 -3.41 -0.20
H -0.35 1.12 3.28
O 3.67 1.12 -2.43
H 3.39 -0.21 -0.87
Si -0.54 1.45 0.84
H -1.12 2.41 -1.36
C -0.26 -1.07 -3.50
H -0.25 -1.88 3.47
C -1.16 2.75 -0.33
S -1.78 -0.27 0.38
H -1.78 2.06 2.88
F -0.60 -4.57 0.86
N -2.67 -0.88 2.82
H -0.55 3.65 -0.25
H -2.19 3.02 -0.10
C -1.02 -3.33 0.60
H 1.60 0.17 0.97
H -0.17 2.82 2.83
C 3.18 0.83 -1.15
O 1.25 0.77 -3.77
H 3.70 1.48 -0.44
H 0.31 -1.80 -4.08
C 1.27 1.10 0.48
C -0.73 1.90 2.62
C -1.67 -1.24 1.88
C -0.38 -1.76 2.40
N -1.35 -2.69 1.80
N 0.89 0.02 -1.67
C 0.69 -0.01 -3.01
H -0.97 -0.61 -4.17
H -0.78 -1.59 -2.70
H 1.84 1.90 0.96
H 1.44 2.01 -1.48

**CC(=O)N[C@H](CO)C[Si](C)(C)S[C@@]1(N)C[N@]1C(F)(F)F, C10H20F3N3O2SSi**

Rotational constants (GHz): 0.372, 0.187, 0.142

40
C10H20F3N3O2SSi
C -1.75 -1.22 3.19
H 3.35 0.72 -1.67
H 1.41 0.74 -0.26
C -1.66 -2.66 -0.33
F -2.40 1.36 3.84
C 1.32 -3.20 -0.77
H 0.04 -0.79 -2.51
C 0.08 -0.44 -1.48
H 2.79 -0.95 -1.45
N -1.39 0.40 1.32
H -0.74 1.13 1.04
N -0.74 -0.28 3.71
H -2.40 -1.92 0.00
H -1.08 4.24 -2.07
S 0.64 -1.35 1.67
C 0.26 2.78 -1.31
H 1.16 1.91 -2.93
H -1.56 -2.25 3.44
C -0.85 -0.51 2.25
C 2.55 0.02 -1.90
H 3.21 -0.37 -3.69
F -1.28 0.83 5.59
N 0.97 1.82 -1.94
O -0.12 2.66 -0.15
H -2.24 0.83 1.65
F -0.31 1.90 3.98
Si 0.05 -1.91 -0.32
H 1.09 -4.15 -0.28
C -0.02 4.03 -2.10
H 2.33 -2.91 -0.46
H -1.71 -3.53 0.33
O 2.37 -0.10 -3.30
C -1.18 0.93 4.26
H -2.78 -0.90 3.21
H 1.33 -3.37 -1.85
H 0.50 4.86 -1.62
H 0.31 3.96 -3.14
C 1.25 0.54 -1.32
H -0.85 0.10 -1.29
H -1.92 -2.97 -1.34